Calculated reaction enthalpies from bond strengths (gas phase, 298.15 K, bond dissociation enthalpies in kcal/mol, ±0.4 kcal/mol)

CC=NCCN + water (O) → ethanolamine (NCCO) + CC=N
Broken: C-N in CC=NCCN 76.6, O-H in water (O) 118.6
Formed: C-O in ethanolamine (NCCO) 96.7, N-H in CC=N 89.1
ΔH = 195.2 - 185.8 = 9.4 kcal/mol

CC=NCN + chlorine (ClCl) → CC=NC(N)Cl + hydrogen chloride (Cl)
Broken: C-H in CC=NCN 78.9, Cl-Cl in chlorine (ClCl) 57.8
Formed: C-Cl in CC=NC(N)Cl 67.9, H-Cl in hydrogen chloride (Cl) 103.0
ΔH = 136.7 - 170.9 = -34.2 kcal/mol

CC=NCNC(C)=O + water (O) → acetic acid (CC(=O)O) + CC=NCN
Broken: C-N in CC=NCNC(C)=O 96.5, O-H in water (O) 118.6
Formed: C-O in acetic acid (CC(=O)O) 109.3, N-H in CC=NCN 101.1
ΔH = 215.1 - 210.4 = 4.7 kcal/mol

CC=NCO + bromine (BrBr) → bromomethane (CBr) + OCN=CBr
Broken: C-C in CC=NCO 91.7, Br-Br in bromine (BrBr) 46.0
Formed: C-Br in bromomethane (CBr) 70.2, C-Br in OCN=CBr 72.6
ΔH = 137.7 - 142.8 = -5.1 kcal/mol